Distorted molecules, calculated positions (Å), displacements from the relaxed shape (Å), forces (eV/Å, ±0.009) and work on the way back, half of force times distance (eV). Atoms in the order of the SMILES, hydrogens last

C=C/C=C\C(=O)C(=O)O:

atom x y z dx dy dz Fx Fy Fz work
C1 2.319 1.934 0.879 0.059 -0.073 0.048 -3.202 4.762 -2.741 0.334
C2 1.214 1.297 0.334 0.028 -0.017 -0.089 0.875 1.729 2.011 0.092
C3 1.072 -0.079 0.567 -0.106 0.054 0.088 4.146 -0.112 0.012 0.222
C4 0.127 -0.919 0.122 -0.055 0.050 0.011 6.401 -5.599 5.130 0.288
C5 -1.040 -0.646 -0.299 0.068 -0.093 0.126 -5.743 10.055 -5.426 1.005
O6 -1.473 0.741 -0.633 0.023 0.153 -0.011 1.507 -6.266 1.853 0.472
C7 -1.804 -1.626 -0.928 0.284 0.064 -0.152 -8.305 -6.924 1.603 1.523
O8 -1.838 -2.878 -0.649 -0.003 -0.026 -0.017 2.736 3.586 -1.246 0.040
O9 -3.129 -1.291 -1.292 0.112 -0.060 -0.038 2.327 -0.562 -0.532 -0.157
H10 2.457 3.155 0.788 0.177 0.070 -0.007 -0.729 -3.320 0.196 0.181
H11 3.169 1.523 1.230 0.029 0.021 0.021 2.369 -1.965 1.274 -0.027
H12 0.337 1.814 0.027 0.026 -0.005 -0.019 -0.188 0.652 -0.571 -0.001
H13 2.096 -0.420 0.949 0.012 0.169 0.084 -1.900 -0.510 -0.269 0.066
H14 0.290 -2.078 0.434 -0.022 -0.042 0.227 -0.351 2.724 -1.157 0.185
H15 -3.210 -0.356 -1.288 -0.049 -0.094 -0.031 0.058 1.753 -0.138 0.082

Sum of the work: 4.304 eV. Energy above the relaxed shape: 4.628 eV

C=CC/C=C/CO[C@@H](C=C)[N+](=O)[O-]:

atom x y z dx dy dz Fx Fy Fz work
C1 1.706 -2.134 1.595 0.046 -0.056 0.037 -4.054 2.053 -1.802 0.184
C2 2.691 -1.872 0.803 -0.019 0.037 0.049 3.572 -0.425 -1.699 0.083
C3 2.678 -1.268 -0.580 0.000 0.010 0.032 -1.043 0.969 -0.655 0.006
C4 1.227 -0.955 -1.087 -0.074 0.011 0.014 3.554 -0.173 0.896 0.126
C5 0.839 0.274 -1.350 -0.024 0.017 0.048 -0.559 1.615 -0.890 0.001
C6 -0.590 0.496 -1.847 -0.063 -0.033 0.022 3.415 2.860 -1.926 0.176
O7 -1.297 1.311 -1.023 -0.034 -0.052 -0.067 -1.625 2.898 1.935 0.113
C8 -1.348 0.936 0.265 0.002 0.053 -0.052 1.504 -2.123 1.598 0.096
C9 -1.934 1.884 1.262 0.056 0.014 0.023 -1.335 2.955 -2.940 0.051
C10 -2.360 3.126 0.853 0.000 0.040 0.000 1.281 -1.584 -0.346 0.032
N11 -2.211 -0.391 0.309 0.011 0.006 -0.061 3.993 0.602 7.420 0.203
O12 -3.029 -0.609 -0.442 -0.005 -0.014 0.076 -4.382 -1.051 -5.084 0.175
O13 -2.034 -1.047 1.388 -0.004 0.067 0.047 0.263 0.768 -1.560 0.011
H14 1.797 -2.586 2.494 0.020 -0.044 -0.032 0.397 -1.388 2.579 0.007
H15 0.665 -1.760 1.315 0.005 0.008 0.032 1.368 -0.690 0.526 -0.009
H16 3.706 -2.258 1.064 0.020 -0.015 -0.024 -0.795 0.420 0.011 0.011
H17 3.181 -1.951 -1.286 0.013 0.007 0.029 -0.324 0.021 0.297 -0.002
H18 3.297 -0.330 -0.650 0.016 0.037 -0.047 -0.631 -0.740 0.353 0.027
H19 0.627 -1.812 -1.222 0.006 -0.005 -0.010 -0.940 -0.661 -0.104 0.001
H20 1.529 1.193 -1.263 0.011 0.079 0.016 -1.200 -1.621 -0.004 0.071
H21 -0.597 1.115 -2.794 -0.063 0.022 0.004 0.245 -1.119 0.653 0.019
H22 -1.119 -0.357 -1.982 -0.047 0.047 0.044 -1.206 -3.000 -0.634 0.056
H23 -0.356 0.538 0.682 0.044 0.020 -0.030 -1.238 0.509 -0.721 0.011
H24 -2.190 1.624 2.241 -0.064 0.099 -0.014 0.182 -1.012 1.154 0.064
H25 -2.167 3.501 -0.169 0.052 0.086 -0.003 -0.253 -0.367 0.749 0.023
H26 -2.802 3.784 1.570 0.005 0.014 0.013 -0.190 0.282 0.193 -0.003

Sum of the work: 1.532 eV. Energy above the relaxed shape: 1.524 eV

COc1ccc([C@@H]2C=CC3=CC=C[C@H]32)cc1:

atom x y z dx dy dz Fx Fy Fz work
C1 5.283 0.126 0.152 0.043 0.030 -0.051 -1.002 -1.592 1.153 0.075
O2 4.226 0.857 0.792 0.009 -0.017 0.002 0.655 0.522 0.091 0.001
C3 2.951 0.657 0.385 0.006 0.024 0.011 0.163 -1.548 -1.401 0.026
C4 2.596 -0.279 -0.593 0.002 0.045 -0.022 0.287 -1.253 0.038 0.028
C5 1.170 -0.500 -0.842 -0.081 -0.024 0.083 6.276 -2.333 -3.027 0.352
C6 0.276 0.305 -0.396 0.022 0.002 -0.041 -4.275 3.342 3.996 0.126
C7 -1.172 0.110 -0.706 0.018 -0.007 0.017 -0.817 1.337 -0.082 0.013
C8 -1.998 1.424 -1.020 -0.044 0.019 -0.020 4.240 -0.286 -1.125 0.085
C9 -3.227 1.354 -0.622 -0.005 0.000 -0.073 -3.185 1.849 1.371 0.042
C10 -3.407 0.107 0.104 0.019 0.032 -0.002 1.795 1.987 -0.874 -0.050
C11 -4.345 -0.772 0.200 0.036 0.099 -0.038 -3.486 -3.691 0.882 0.262
C12 -3.669 -2.066 0.501 0.042 0.072 -0.057 -2.054 -1.555 1.218 0.134
C13 -2.344 -1.963 0.591 0.025 0.007 0.011 -1.097 2.080 -1.117 0.013
C14 -2.058 -0.522 0.374 0.017 -0.005 -0.013 1.053 1.633 2.107 0.009
C15 0.592 1.249 0.657 -0.039 -0.010 0.061 4.366 -2.615 -2.738 0.156
C16 1.945 1.406 0.986 -0.010 -0.020 0.027 -1.127 1.388 1.064 -0.006
H17 5.215 0.233 -0.934 -0.057 -0.004 -0.055 0.463 0.205 0.210 0.019
H18 6.218 0.438 0.642 0.048 -0.004 0.001 -0.472 0.185 -0.634 0.012
H19 5.143 -0.979 0.415 0.037 -0.015 -0.010 0.229 1.272 -0.515 0.003
H20 3.429 -0.933 -1.091 0.090 0.014 -0.051 -2.037 1.257 0.952 0.107
H21 0.983 -1.214 -1.639 -0.003 0.005 0.026 -0.355 -0.059 0.271 -0.004
H22 -1.235 -0.520 -1.558 0.014 -0.006 0.056 -0.141 -0.564 -1.032 0.028
H23 -1.486 2.256 -1.528 0.025 0.028 0.015 -0.488 -0.409 0.156 0.011
H24 -3.976 2.216 -0.729 -0.001 0.104 -0.025 1.040 -1.674 0.121 0.089
H25 -5.470 -0.744 0.116 -0.032 0.018 0.064 1.574 0.367 -0.203 0.028
H26 -4.198 -3.003 0.811 0.031 0.065 0.071 0.305 0.950 -0.690 -0.011
H27 -1.697 -2.739 0.768 -0.058 -0.017 -0.067 1.532 -1.413 0.572 0.052
H28 -1.700 -0.079 1.416 0.008 0.038 0.075 -0.561 -0.739 -1.788 0.083
H29 -0.101 1.844 1.061 0.027 -0.038 0.008 -2.600 2.079 1.487 0.069
H30 2.255 2.185 1.715 0.007 0.020 0.025 -0.281 -0.722 -0.466 0.014

Sum of the work: 1.765 eV. Energy above the relaxed shape: 1.752 eV

C=C(/C=C\B(O)O)CCO:

atom x y z dx dy dz Fx Fy Fz work
C1 -0.458 0.152 2.053 -0.026 0.034 0.155 -2.994 0.137 -7.566 0.545
C2 -0.448 0.729 0.691 -0.016 -0.039 -0.041 0.133 -0.071 6.113 0.125
C3 -1.476 0.558 -0.351 -0.064 0.099 -0.023 5.117 -0.650 5.227 0.256
C4 -1.459 -0.607 -0.797 0.164 0.151 0.056 -5.784 -8.927 -5.399 1.299
B5 -0.824 -2.142 -0.569 0.010 -0.064 -0.036 6.903 13.184 0.104 0.389
O6 -1.415 -3.154 -0.443 0.154 0.074 0.027 -7.441 -8.711 0.465 0.889
O7 0.520 -2.033 -0.368 0.010 0.136 0.013 -1.361 -5.624 0.047 0.389
C8 0.583 1.750 0.481 0.009 -0.089 0.067 -1.693 1.424 -5.703 0.262
C9 1.515 1.356 -0.770 0.054 -0.084 -0.012 -3.303 3.710 0.275 0.247
O10 1.945 0.125 -0.540 -0.154 -0.057 0.007 5.523 -1.595 3.532 0.367
H11 -1.216 -0.669 2.109 -0.047 -0.024 -0.002 0.987 0.824 0.999 0.034
H12 0.375 0.412 2.587 0.079 0.069 -0.080 1.545 0.031 1.903 0.014
H13 -1.930 1.336 -0.670 0.055 0.029 0.025 -3.345 4.935 -2.146 0.047
H14 -2.494 -0.842 -1.567 -0.071 -0.007 0.016 2.785 0.840 1.432 0.090
H15 -0.992 -3.980 -0.465 0.010 0.006 -0.152 0.854 -1.278 0.188 0.014
H16 0.905 -1.232 -0.434 -0.087 0.100 0.017 1.815 4.051 -0.346 -0.121
H17 1.128 2.051 1.257 -0.062 0.008 -0.036 2.414 0.456 3.475 0.136
H18 0.086 2.719 0.182 0.019 -0.053 0.033 0.196 -0.697 0.024 -0.021
H19 0.875 1.248 -1.646 0.011 -0.060 0.012 -0.037 0.607 -0.120 0.019
H20 2.261 2.174 -0.936 0.053 -0.038 0.015 -0.212 -0.869 0.024 -0.011
H21 2.623 0.329 0.257 0.001 0.093 0.000 -2.100 -1.778 -2.529 0.084

Sum of the work: 5.054 eV. Energy above the relaxed shape: 5.050 eV

OC(O)(CBr)c1ccccc1:

atom x y z dx dy dz Fx Fy Fz work
O1 -1.245 0.010 2.176 -0.204 0.150 0.056 23.287 -4.008 -18.974 3.207
C2 -1.249 0.013 0.610 -0.016 0.239 -0.130 2.176 -8.565 11.049 1.759
O3 -2.049 -1.484 0.537 -0.116 -0.090 0.140 3.842 -0.007 -0.607 0.265
C4 -2.122 0.943 0.239 -0.061 0.006 0.033 -2.936 8.191 -1.816 -0.084
Br5 -3.787 1.092 1.299 -0.023 -0.005 0.170 0.019 -0.571 -0.902 0.075
C6 0.217 -0.092 0.384 0.085 0.076 0.306 -9.061 -5.742 -9.601 2.072
C7 1.273 0.460 0.726 0.063 0.010 0.018 -2.888 4.222 11.092 -0.030
C8 2.347 0.415 0.077 -0.093 -0.115 0.013 11.850 2.415 -1.569 0.700
C9 2.453 -0.074 -1.174 -0.145 -0.076 0.038 2.126 0.895 -1.855 0.223
C10 1.228 -0.583 -1.803 -0.294 0.027 0.042 12.635 1.538 -5.233 1.946
C11 0.247 -0.786 -1.133 -0.045 -0.091 0.070 -10.839 -1.720 6.293 -0.542
H12 -1.781 0.122 2.663 0.134 0.159 0.147 -21.448 4.437 16.877 -0.156
H13 -1.310 -2.250 0.755 0.120 -0.116 0.005 -2.460 3.300 -0.738 0.341
H14 -1.783 2.139 0.541 -0.246 0.266 0.175 -0.186 -3.669 -1.447 0.592
H15 -2.178 0.765 -0.827 0.108 -0.028 0.018 -1.268 0.857 -0.545 0.085
H16 1.143 0.876 1.850 0.060 0.025 0.147 0.765 -0.363 -2.601 0.173
H17 3.371 1.019 0.721 0.097 0.016 0.159 -2.922 -2.170 -2.411 0.351
H18 3.518 0.022 -1.749 -0.036 -0.044 -0.038 -2.991 -0.448 1.328 -0.038
H19 1.560 -0.938 -2.762 -0.080 0.085 0.074 -1.193 -0.369 -0.705 -0.006
H20 -0.615 -1.412 -1.720 -0.070 -0.235 -0.033 1.490 1.778 2.367 0.300

Sum of the work: 11.233 eV. Energy above the relaxed shape: 11.776 eV